## Bond dissociation enthalpies, computed (isolated molecules, 298.15 K, some bonds left out, ±0.5 kcal/mol)

### CN(C)c1nc(Cl)co1

bond: radicals formed | bond dissociation enthalpy (kcal/mol)
C-H: CN(C)c1nc(Cl)[c]o1 + hydrogen atom, [H] | 118.8
C-N: C[N]C + Clc1co[c]n1 | 109.5
C-Cl: CN(C)c1n[c]co1 + chlorine atom, [Cl] | 100.5
C-H: [CH2]N(C)c1nc(Cl)co1 + hydrogen atom, [H] | 92.5
C-N: methyl radical, [CH3] + C[N]c1nc(Cl)co1 | 69.9

### CC(=O)OCCS(C)=O

C-H: [CH2]S(=O)CCOC(C)=O + hydrogen atom, [H] | 101.4
C-O: acetyl radical, C[C]=O + CS(=O)CC[O] | 99.9
C-H: CC(=O)OC[CH]S(C)=O + hydrogen atom, [H] | 99.1
C-H: [CH2]C(=O)OCCS(C)=O + hydrogen atom, [H] | 98.6
C-H: CC(=O)O[CH]CS(C)=O + hydrogen atom, [H] | 96.8
C-C: methyl radical, [CH3] + CS(=O)CCO[C]=O | 95.3
C-C: [CH2]OC(C)=O + [CH2]S(C)=O | 89.4
C-O: CC([O])=O + [CH2]CS(C)=O | 87.3
C-S: [CH2]COC(C)=O + C[S]=O | 54.9
C-S: CC(=O)OCC[S]=O + methyl radical, [CH3] | 54.6

### FN1CCNCC1

N-H: FN1CC[N]CC1 + hydrogen atom, [H] | 93.2
C-H: FN1C[CH]NCC1 + hydrogen atom, [H] | 91.8
F-N: fluorine atom, [F] + C1CNCC[N]1 | 69.3

### CC(=O)NCOC(=O)c1ccccc1

C-H: CC(=O)NCOC(=O)c1[c]cccc1 + hydrogen atom, [H] | 114.0
C-H: CC(=O)NCOC(=O)c1c[c]ccc1 + hydrogen atom, [H] | 113.0
C-H: CC(=O)NCOC(=O)c1cc[c]cc1 + hydrogen atom, [H] | 112.8
N-H: CC(=O)[N]COC(=O)c1ccccc1 + hydrogen atom, [H] | 110.8
C-C: CC(=O)NCO[C]=O + phenyl radical, [c]1ccccc1 | 108.5
C-O: CC(=O)NC[O] + O=[C]c1ccccc1 | 101.6
C-N: CC([NH])=O + [CH2]OC(=O)c1ccccc1 | 99.1
C-N: acetyl radical, C[C]=O + [NH]COC(=O)c1ccccc1 | 98.6
C-H: [CH2]C(=O)NCOC(=O)c1ccccc1 + hydrogen atom, [H] | 98.4
C-C: methyl radical, [CH3] + O=[C]NCOC(=O)c1ccccc1 | 89.3
C-O: [CH2]NC(C)=O + [O]C(=O)c1ccccc1 | 86.8

### CC(C)(C)c1ccoc1S(=O)(=O)C1CCCCCC1

C-H: CC(C)(C)c1c[c]oc1S(=O)(=O)C1CCCCCC1 + hydrogen atom, [H] | 119.4
C-H: CC(C)(C)c1[c]coc1S(=O)(=O)C1CCCCCC1 + hydrogen atom, [H] | 118.9
C-C: tert-butyl radical, C[C](C)C + O=S(=O)(c1[c]cco1)C1CCCCCC1 | 107.2
C-H: [CH2]C(C)(C)c1ccoc1S(=O)(=O)C1CCCCCC1 + hydrogen atom, [H] | 102.7
C-H: CC(C)(C)c1ccoc1S(=O)(=O)C1CC[CH]CCC1 + hydrogen atom, [H] | 96.6
C-H: CC(C)(C)c1ccoc1S(=O)(=O)C1C[CH]CCCC1 + hydrogen atom, [H] | 96.4
C-H: CC(C)(C)c1ccoc1S(=O)(=O)C1[CH]CCCCC1 + hydrogen atom, [H] | 95.2
C-H: CC(C)(C)c1ccoc1S(=O)(=O)[C]1CCCCCC1 + hydrogen atom, [H] | 93.0
C-S: CC(C)(C)c1[c]occ1 + O=[S](=O)C1CCCCCC1 | 83.5
C-C: methyl radical, [CH3] + C[C](C)c1ccoc1S(=O)(=O)C1CCCCCC1 | 77.3
C-S: CC(C)(C)c1ccoc1[S](=O)=O + [CH]1CCCCCC1 | 71.2

### CC(=O)C1CCCC(C#N)O1

C-C: CC(=O)C1CCC[CH]O1 + [C]#N | 114.8
C-H: CC(=O)C1CC[CH]C(C#N)O1 + hydrogen atom, [H] | 101.2
C-H: CC(=O)C1[CH]CCC(C#N)O1 + hydrogen atom, [H] | 100.5
C-H: CC(=O)C1C[CH]CC(C#N)O1 + hydrogen atom, [H] | 99.7
C-H: [CH2]C(=O)C1CCCC(C#N)O1 + hydrogen atom, [H] | 95.8
C-H: CC(=O)C1CCC[C](C#N)O1 + hydrogen atom, [H] | 88.8
C-C: methyl radical, [CH3] + N#CC1CCCC([C]=O)O1 | 87.1
C-C: acetyl radical, C[C]=O + N#CC1CCC[CH]O1 | 81.4